## Reaction enthalpies from bond strengths, calculated (gas phase, 298.15 K, bond dissociation enthalpies in kJ/mol, machine-learned potential, ±2 kJ/mol)

O=C(O)CC(=O)C=CCCc1ccccc1 + chlorine (ClCl) -> hydrogen chloride (Cl) + O=C(O)CC(=O)C=CC(Cl)Cc1ccccc1
Broken: H-C in O=C(O)CC(=O)C=CCCc1ccccc1 358.2, Cl-Cl in chlorine (ClCl) 242.0
Formed: H-Cl in hydrogen chloride (Cl) 431.1, C-Cl in O=C(O)CC(=O)C=CC(Cl)Cc1ccccc1 286.8
ΔH = 600.2 - 717.9 = -117.7 kJ/mol

O=C(O)CC(=O)C=CCCl + hydrogen sulfide (S) -> O=C(O)CC(=O)C=CS + chloromethane (CCl)
Broken: C-C in O=C(O)CC(=O)C=CCCl 416.7, S-H in hydrogen sulfide (S) 380.5
Formed: C-S in O=C(O)CC(=O)C=CS 377.3, C-H in chloromethane (CCl) 414.8
ΔH = 797.2 - 792.1 = 5.1 kJ/mol

O=C(O)CC(=O)C=CC[N+](=O)[O-] + hydrogen bromide (Br) -> O=[N+]([O-])CC=CBr + O=CCC(=O)O
Broken: C-C in O=C(O)CC(=O)C=CC[N+](=O)[O-] 404.3, Br-H in hydrogen bromide (Br) 364.7
Formed: C-Br in O=[N+]([O-])CC=CBr 335.4, C-H in O=CCC(=O)O 377.2
ΔH = 769.0 - 712.6 = 56.4 kJ/mol

O=C(O)CC=CC(=O)CBr + hydrogen fluoride (F) -> FCBr + O=CC=CCC(=O)O
Broken: C-C in O=C(O)CC=CC(=O)CBr 339.7, F-H in hydrogen fluoride (F) 570.3
Formed: C-F in FCBr 458.1, C-H in O=CC=CCC(=O)O 379.5
ΔH = 910.0 - 837.6 = 72.4 kJ/mol

O=CCC(=O)C=CCC(F)(F)F + ammonia (N) -> formamide (NC=O) + CC(=O)C=CCC(F)(F)F
Broken: C-C in O=CCC(=O)C=CCC(F)(F)F 317.9, N-H in ammonia (N) 448.6
Formed: C-N in formamide (NC=O) 416.0, C-H in CC(=O)C=CCC(F)(F)F 402.6
ΔH = 766.5 - 818.6 = -52.1 kJ/mol

O=CCC(=O)C=CCCc1ccccc1 + hydrogen ([H][H]) -> ethylbenzene (CCc1ccccc1) + C=CC(=O)CC=O
Broken: C-C in O=CCC(=O)C=CCCc1ccccc1 435.4, H-H in hydrogen ([H][H]) 435.4
Formed: C-H in ethylbenzene (CCc1ccccc1) 425.8, C-H in C=CC(=O)CC=O 464.4
ΔH = 870.8 - 890.2 = -19.4 kJ/mol